**Computed conformers (isolated molecules, atoms numbered as in the SMILES, hydrogens last, machine-learned potential, ±0.4 kJ/mol)**

O=Cc1cscc1C(=O)O

| conformer | shape | relative energy (kJ/mol) |
| --- | --- | --- |
| 1 | O1-C2-C3-C4 -179°; C6-C7-C8-O9 -1°; C7-C8-O10-H14 0°; hydrogen bond O10-H···O1 1.66 Å | 0.0 |
| 2 | O1-C2-C3-C4 0°; C6-C7-C8-O9 180°; C7-C8-O10-H14 180° | 3.2 |
| 3 | O1-C2-C3-C4 0°; C6-C7-C8-O9 0°; C7-C8-O10-H14 180° | 7.9 |
| 4 | O1-C2-C3-C4 157°; C6-C7-C8-O9 -37°; C7-C8-O10-H14 179° | 20.2 |
| 5 | O1-C2-C3-C4 -154°; C6-C7-C8-O9 -143°; C7-C8-O10-H14 -176° | 21.9 |

O=Cc1cscc1Cl

| conformer | shape | relative energy (kJ/mol) |
| --- | --- | --- |
| 1 | O1-C2-C3-C4 0° | 0.0 |
| 2 | O1-C2-C3-C4 -179° | 6.8 |